# Conformers (calculated, gas phase, atoms numbered as in the SMILES, hydrogens last, from a machine-learned potential, ±0.4 kJ/mol)

## C[Si](C)(C)C[Si@](C)(CC=O)c1cccc(O)c1

conformer: shape, energy above the lowest (kJ/mol)
1: C1-Si2-C5-Si6 73°; Si2-C5-Si6-C7 -169°; C5-Si6-C8-C9 58°; Si6-C8-C9-O10 -89°; C5-Si6-C11-C12 -70°, 0.00
2: C1-Si2-C5-Si6 64°; Si2-C5-Si6-C7 -151°; C5-Si6-C8-C9 -47°; Si6-C8-C9-O10 -99°; C5-Si6-C11-C12 -80°, 1.10
3: C1-Si2-C5-Si6 -45°; Si2-C5-Si6-C7 -52°; C5-Si6-C8-C9 -173°; Si6-C8-C9-O10 -90°; C5-Si6-C11-C12 41°, 1.31
4: C1-Si2-C5-Si6 165°; Si2-C5-Si6-C7 42°; C5-Si6-C8-C9 -173°; Si6-C8-C9-O10 -90°; C5-Si6-C11-C12 -153°, 3.96
5: C1-Si2-C5-Si6 47°; Si2-C5-Si6-C7 42°; C5-Si6-C8-C9 -174°; Si6-C8-C9-O10 -90°; C5-Si6-C11-C12 -145°, 3.98

## C=C/C=C(\CC(C)=O)C(=O)c1ccc(F)cc1

1: C1-C2-C3-C4 -179°; C3-C4-C5-C6 -116°; C4-C5-C6-C7 -169°; C3-C4-C9-O10 -147°; C4-C9-C11-C12 -148°, 0.00
2: C1-C2-C3-C4 180°; C3-C4-C5-C6 -70°; C4-C5-C6-C7 -67°; C3-C4-C9-O10 152°; C4-C9-C11-C12 -35°, 0.48
3: C1-C2-C3-C4 -176°; C3-C4-C5-C6 -86°; C4-C5-C6-C7 -65°; C3-C4-C9-O10 -155°; C4-C9-C11-C12 -148°, 2.58

## CC(=O)C[C@H]1C(=O)NC(=O)[C@H]1CCO

1: C1-C2-C4-C5 -179°; C2-C4-C5-C6 167°; C9-C11-C12-C13 -67°; C11-C12-C13-O14 80°; C12-C13-O14-H27 -69°; hydrogen bond O14-H···O10 1.93 Å, 0.00
2: C1-C2-C4-C5 178°; C2-C4-C5-C6 168°; C9-C11-C12-C13 -51°; C11-C12-C13-O14 -47°; C12-C13-O14-H27 82°; hydrogen bond O14-H···O10 2.15 Å, 0.46
3: C1-C2-C4-C5 170°; C2-C4-C5-C6 -54°; C9-C11-C12-C13 -151°; C11-C12-C13-O14 -60°; C12-C13-O14-H27 179°, 2.46
4: C1-C2-C4-C5 -179°; C2-C4-C5-C6 169°; C9-C11-C12-C13 42°; C11-C12-C13-O14 60°; C12-C13-O14-H27 -172°, 3.01
5: C1-C2-C4-C5 176°; C2-C4-C5-C6 -56°; C9-C11-C12-C13 -76°; C11-C12-C13-O14 -64°; C12-C13-O14-H27 168°, 5.73

## CC(=O)C[C@H]1C(=O)NC(=O)[C@@H]1CCO

1: C1-C2-C4-C5 173°; C2-C4-C5-C6 -55°; C9-C11-C12-C13 -71°; C11-C12-C13-O14 45°; C12-C13-O14-H27 54°, 0.00
2: C1-C2-C4-C5 174°; C2-C4-C5-C6 163°; C9-C11-C12-C13 -65°; C11-C12-C13-O14 -66°; C12-C13-O14-H27 -37°; hydrogen bond O14-H···O3 2.07 Å, 0.27
3: C1-C2-C4-C5 -179°; C2-C4-C5-C6 172°; C9-C11-C12-C13 71°; C11-C12-C13-O14 -78°; C12-C13-O14-H27 62°; hydrogen bond O14-H···O10 1.92 Å, 1.29
4: C1-C2-C4-C5 100°; C2-C4-C5-C6 -73°; C9-C11-C12-C13 173°; C11-C12-C13-O14 -60°; C12-C13-O14-H27 74°; hydrogen bond O14-H···O3 1.98 Å, 2.39
5: C1-C2-C4-C5 178°; C2-C4-C5-C6 -56°; C9-C11-C12-C13 69°; C11-C12-C13-O14 61°; C12-C13-O14-H27 -126°, 4.35